Calculated heats of reaction (gas phase, 298.15 K, machine-learned potential, ±3 kJ/mol):

reaction	heat of reaction (kJ/mol)
CSC1CC(=O)N(S(C)(=O)=O)C1 + chlorine, ClCl ⇌ CSC1(Cl)CC(=O)N(S(C)(=O)=O)C1 + hydrogen chloride, Cl	-122.5
CSC1CC(=O)N(S(C)(=O)=O)C1 + hydrogen peroxide, OO ⇌ CS(=O)C1CC(=O)N(S(C)(=O)=O)C1 + water, O	-218.7
CSC1CC(=O)N(S(C)(=O)=O)C1 + chlorine, ClCl ⇌ CS(=O)(=O)N1CC(SCCl)CC1=O + hydrogen chloride, Cl	-112.5
N#CC(N)CB(O)O + chlorine, ClCl ⇌ N#CC(N)C(Cl)B(O)O + hydrogen chloride, Cl	-120.4
N#CC(N)CB(O)O + methane, C ⇌ acetonitrile, CC#N + NCCB(O)O	-5.3
N#CC(N)CB(O)O + methane, C ⇌ hydrogen cyanide, C#N + CC(N)CB(O)O	14.1
N#CC(N)CB(O)O + chlorine, ClCl ⇌ N#CC(N)(Cl)CB(O)O + hydrogen chloride, Cl	-126.8
N#CC(N)CB(O)O + water, O ⇌ NC(=O)C(N)CB(O)O	-97.8
COC(=O)c1ccc2ccc(C(C)=O)nc2c1 + chlorine, ClCl ⇌ COC(=O)c1ccc2cc(Cl)c(C(C)=O)nc2c1 + hydrogen chloride, Cl	-95.4
COC(=O)c1ccc2ccc(C(C)=O)nc2c1 + chlorine, ClCl ⇌ COC(=O)c1ccc2ccc(C(=O)CCl)nc2c1 + hydrogen chloride, Cl	-101.4
COC(=O)c1ccc2ccc(C(C)=O)nc2c1 + methanol, CO ⇌ COC(=O)c1ccc2ccc(C(C)(O)OC)nc2c1	-40.4
COC(=O)c1ccc2ccc(C(C)=O)nc2c1 + water, O ⇌ COC(=O)c1ccc2ccc(C(C)(O)O)nc2c1	-21.4
COC(=O)c1ccc2ccc(C(C)=O)nc2c1 + nitric acid, O[N+](=O)[O-] ⇌ COC(=O)c1ccc2ccc(C(C)=O)nc2c1[N+](=O)[O-] + water, O	-89.0
COC(=O)c1ccc2ccc(C(C)=O)nc2c1 + hydrogen, [H][H] ⇌ COC(=O)c1ccc2ccc(C(C)O)nc2c1	-62.1
COC(=O)c1ccc2ccc(C(C)=O)nc2c1 + water, O ⇌ CC(=O)c1ccc2ccc(C(=O)O)cc2n1 + methanol, CO	21.3
COC(=O)c1ccc2ccc(C(C)=O)nc2c1 + methylamine, CN ⇌ CN=C(C)c1ccc2ccc(C(=O)OC)cc2n1 + water, O	-7.9
C=CC(CO)NC(=O)c1ccccc1 + chlorine, ClCl ⇌ C=CC(Cl)(CO)NC(=O)c1ccccc1 + hydrogen chloride, Cl	-126.5
C=CC(CO)NC(=O)c1ccccc1 + hydrogen bromide, Br ⇌ CC(Br)C(CO)NC(=O)c1ccccc1	-88.5
C=CC(CO)NC(=O)c1ccccc1 ⇌ C=CC(C=O)NC(=O)c1ccccc1 + hydrogen, [H][H]	78.6
C=CC(CO)NC(=O)c1ccccc1 + chlorine, ClCl ⇌ C=CC(NC(=O)c1ccccc1)C(O)Cl + hydrogen chloride, Cl	-143.2
C=CC(CO)NC(=O)c1ccccc1 + chlorine, ClCl ⇌ C=CC(CO)NC(=O)c1cccc(Cl)c1 + hydrogen chloride, Cl	-121.0
C=CC(CO)NC(=O)c1ccccc1 + nitric acid, O[N+](=O)[O-] ⇌ C=CC(CO)NC(=O)c1ccc([N+](=O)[O-])cc1 + water, O	-118.6
C=CC(CO)NC(=O)c1ccccc1 + water, O ⇌ O=C(NC(CO)CCO)c1ccccc1	-54.7
C=CC(CO)NC(=O)c1ccccc1 + hydrogen, [H][H] ⇌ CCC(CO)NC(=O)c1ccccc1	-127.9